Conformers of O=C(Nc1cncnc1)[C@@H]1NCC[C@H]2CCC[C@@H]21 (calculated, gas phase, atoms numbered as in the SMILES, hydrogens last, machine-learned potential, ±0.1 kcal/mol)

conformer  shape                                                                                                                                                   ΔE (kcal/mol)
1          O1-C2-N3-C4 -1°; C2-N3-C4-C5 -173°; O1-C2-C10-N11 151°; C2 on C10 axial; C15 on C14 equatorial; C17 on C18 equatorial; hydrogen bond N3-H···N11 2.08 Å  0.00
2          O1-C2-N3-C4 0°; C2-N3-C4-C5 -2°; O1-C2-C10-N11 -156°; hydrogen bond N3-H···N11 2.09 Å                                                                   3.09
3          O1-C2-N3-C4 5°; C2-N3-C4-C5 -8°; O1-C2-C10-N11 40°; C2 on C10 axial; C15 on C14 equatorial; C17 on C18 equatorial                                       3.18
4          O1-C2-N3-C4 4°; C2-N3-C4-C5 -13°; O1-C2-C10-N11 53°; C2 on C10 axial; C15 on C14 equatorial; C17 on C18 equatorial                                      4.45